**Calculated geometry and vibrations of CC(C)CC(=O)CC#N, C7H11NO (gas phase, Å, at the energy minimum)**

Harmonic vibrations (cm^-1): 36, 56, 99, 111, 182, 230, 260, 301, 345, 349, 401, 425, 456, 512, 627, 798, 830, 857, 934, 943, 973, 980, 990, 1116, 1127, 1186, 1208, 1220, 1267, 1301, 1330, 1372, 1408, 1413, 1425, 1445, 1452, 1495, 1502, 1513, 1521, 1785, 2300, 3016, 3028, 3029, 3047, 3059, 3060, 3100, 3106, 3115, 3125, 3133
Zero-point energy: 442.0 kJ/mol
Entropy at 298.15 K (vibrations below 60 cm^-1 counted as 60): 420.2 J/(mol K)
Rotational constants (GHz): 2.543, 0.942, 0.754

20
CC(C)CC(=O)CC#N C7H11NO
H 0.9184 -0.7714 0.0082
H -1.6597 0.6925 -0.6958
H -0.6353 -1.2068 0.6523
H -1.7787 -1.6614 -1.4743
C -1.0997 -0.9531 -1.9491
C -0.0705 -0.3624 0.2425
N 1.1447 -2.3046 2.9808
H -1.5800 -0.5751 -2.8508
C 1.0979 -1.1660 2.7868
H 1.0866 0.7350 -2.0210
H -0.2039 -1.4986 -2.2518
C 0.1537 1.2061 -1.7036
O -0.4864 1.7013 1.3928
H 0.6970 0.8022 3.4062
H 2.0107 0.6256 2.2456
C 0.0740 0.6335 1.3625
H -0.3346 1.6059 -2.5916
C 1.0158 0.2655 2.5160
C -0.7423 0.1895 -1.0072
H 0.3925 2.0421 -1.0485